Computed bonds broken and formed (isolated molecules, 298.15 K, bond dissociation enthalpies in kcal/mol, ±0.5 kcal/mol):

C=Cc1cocn1 + hydrogen bromide (Br) → C=Cc1coc(Br)n1 + hydrogen ([H][H]); broken C-H in C=Cc1cocn1 118.7, Br-H in hydrogen bromide (Br) 87.2; formed C-Br in C=Cc1coc(Br)n1 84.0, H-H in hydrogen ([H][H]) 104.1; ΔH 205.9 - 188.1 = 17.8 kcal/mol